Computed conformers (gas phase, atoms numbered as in the SMILES, hydrogens last, machine-learned potential, ±0.004 eV)

CN(C)N1CCN(CN)CC1

conformer,shape,energy above the lowest (eV)
1,C1-N2-N4-C5 83°; C6-N7-C8-N9 69°; N7-C8-N9-H24 -71°; N2 on N4 equatorial; C8 on N7 equatorial,0.000
2,C1-N2-N4-C5 -82°; C6-N7-C8-N9 63°; N7-C8-N9-H24 -61°; N2 on N4 equatorial; C8 on N7 equatorial,0.009
3,C1-N2-N4-C5 -82°; C6-N7-C8-N9 170°; N7-C8-N9-H24 171°; N2 on N4 equatorial; C8 on N7 equatorial,0.019
4,C1-N2-N4-C5 82°; C6-N7-C8-N9 65°; N7-C8-N9-H24 156°; N2 on N4 equatorial; C8 on N7 equatorial,0.061
5,C1-N2-N4-C5 152°; C6-N7-C8-N9 -68°; N7-C8-N9-H24 175°; N2 on N4 equatorial; C8 on N7 axial,0.144

C=C(/C=C/F)[Si](C)(C)C

conformer,shape,energy above the lowest (eV)
1,C1-C2-C3-C4 180°; C1-C2-Si6-C7 120°,0.000
2,C1-C2-C3-C4 47°; C1-C2-Si6-C7 123°,0.058

CC(C)(C)c1cc(O)cc2ocnc12

conformer,shape,energy above the lowest (eV)
1,C1-C2-C5-C6 0°; C6-C7-O8-H25 0°,0.000
2,C1-C2-C5-C6 120°; C6-C7-O8-H25 180°,0.007
3,C1-C2-C5-C6 180°; C6-C7-O8-H25 0°,0.121
4,C1-C2-C5-C6 180°; C6-C7-O8-H25 180°,0.127

C#Cc1cc(S)oc1P(C)C

conformer,shape,energy above the lowest (eV)
1,C4-C5-S6-H14 -114°; O7-C8-P9-C10 -52°,0.000
2,C4-C5-S6-H14 116°; O7-C8-P9-C10 132°,0.036
3,C4-C5-S6-H14 0°; O7-C8-P9-C10 129°,0.100

C=CCCNC(=O)[C@@H](N)OC(F)(F)F

conformer,shape,energy above the lowest (eV)
1,C1-C2-C3-C4 113°; C2-C3-C4-N5 -61°; C3-C4-N5-C6 -144°; C4-N5-C6-O7 -2°; N5-C6-C8-N9 23°,0.000
2,C1-C2-C3-C4 112°; C2-C3-C4-N5 -61°; C3-C4-N5-C6 -74°; C4-N5-C6-O7 -7°; N5-C6-C8-N9 -90°,0.009
3,C1-C2-C3-C4 112°; C2-C3-C4-N5 60°; C3-C4-N5-C6 80°; C4-N5-C6-O7 6°; N5-C6-C8-N9 -87°,0.033
4,C1-C2-C3-C4 -108°; C2-C3-C4-N5 61°; C3-C4-N5-C6 129°; C4-N5-C6-O7 4°; N5-C6-C8-N9 -128°,0.041
5,C1-C2-C3-C4 118°; C2-C3-C4-N5 -57°; C3-C4-N5-C6 94°; C4-N5-C6-O7 12°; N5-C6-C8-N9 38°,0.079

O=C[C@@H](Nc1cccs1)C(=O)O

conformer,shape,energy above the lowest (eV)
1,O1-C2-C3-N4 8°; C2-C3-N4-C5 -145°; C3-N4-C5-C6 -26°; C2-C3-C10-O11 67°; C3-C10-O12-H19 -2°; hydrogen bond N4-H···O1 2.14 Å,0.000
2,O1-C2-C3-N4 7°; C2-C3-N4-C5 -137°; C3-N4-C5-C6 141°; C2-C3-C10-O11 65°; C3-C10-O12-H19 -2°; hydrogen bond N4-H···O1 2.13 Å,0.027
3,O1-C2-C3-N4 -173°; C2-C3-N4-C5 -88°; C3-N4-C5-C6 -162°; C2-C3-C10-O11 -138°; C3-C10-O12-H19 -11°; hydrogen bond N4-H···O11 2.13 Å; hydrogen bond O12-H···O1 1.86 Å,0.094
4,O1-C2-C3-N4 131°; C2-C3-N4-C5 -83°; C3-N4-C5-C6 15°; C2-C3-C10-O11 -131°; C3-C10-O12-H19 179°,0.102
5,O1-C2-C3-N4 -10°; C2-C3-N4-C5 174°; C3-N4-C5-C6 18°; C2-C3-C10-O11 92°; C3-C10-O12-H19 179°,0.115

19
O=C[C@@H](Nc1cccs1)C(=O)O conformer 1, 0.000 eV
O -2.6450 0.2912 -2.0825
C -1.6048 0.8908 -2.1733
C -0.4320 0.6116 -1.2468
N -0.7123 -0.5441 -0.4370
C -0.2099 -0.5298 0.8731
C 0.8746 0.1491 1.3537
C 1.1155 -0.1381 2.7307
C 0.2220 -1.0187 3.2555
S -0.9352 -1.5193 2.0839
C 0.8170 0.4487 -2.1204
O 1.2739 1.3682 -2.7389
O 1.3073 -0.7873 -2.1575
H -1.4305 1.6722 -2.9247
H -0.2723 1.5213 -0.6563
H -1.6929 -0.7917 -0.5077
H 1.4889 0.8085 0.7597
H 1.9234 0.2953 3.2989
H 0.1674 -1.4056 4.2579
H 0.7449 -1.3222 -1.5684

19
O=C[C@@H](Nc1cccs1)C(=O)O conformer 2, 0.027 eV
O -0.8133 -0.4278 -3.0953
C 0.0554 -1.0829 -2.5787
C 0.3357 -1.0110 -1.0856
N -0.6629 -0.1994 -0.4305
C -0.2311 0.7118 0.5489
C -0.6967 1.9751 0.7761
C -0.0869 2.5749 1.9150
C 0.8239 1.7635 2.5200
S 0.9431 0.2434 1.7253
C 0.3761 -2.4539 -0.5639
O 1.2190 -3.2273 -0.9212
O -0.6139 -2.7629 0.2687
H 0.6923 -1.7783 -3.1408
H 1.3518 -0.6186 -0.9697
H -1.2495 0.2481 -1.1278
H -1.4383 2.4536 0.1546
H -0.3083 3.5733 2.2576
H 1.4452 1.9677 3.3742
H -1.1417 -1.9492 0.3730

19
O=C[C@@H](Nc1cccs1)C(=O)O conformer 3, 0.094 eV
O 3.0986 -1.3663 -0.1441
C 1.8925 -1.2882 -0.0856
C 1.1856 -0.1804 0.6785
N -0.2320 -0.3939 0.7289
C -1.0203 0.1099 -0.3038
C -2.3704 0.3264 -0.2967
C -2.8478 0.7905 -1.5542
C -1.8682 0.9118 -2.4924
S -0.3335 0.4725 -1.8509
C 1.7278 -0.0427 2.1093
O 0.9933 0.1292 3.0405
O 3.0493 -0.0788 2.2284
H 1.2340 -2.0184 -0.5778
H 1.4569 0.7618 0.1751
H -0.5908 -0.1898 1.6530
H -2.9911 0.1552 0.5693
H -3.8819 1.0276 -1.7496
H -1.9448 1.2428 -3.5129
H 3.4428 -0.3691 1.3850

19
O=C[C@@H](Nc1cccs1)C(=O)O conformer 4, 0.102 eV
O 1.9583 1.5481 1.3228
C 0.8617 1.1052 1.5334
C -0.2697 1.1295 0.5058
N -0.8725 -0.1702 0.4124
C -0.2380 -1.0979 -0.4104
C 1.0291 -1.0573 -0.9255
C 1.3356 -2.2304 -1.6795
C 0.3115 -3.1233 -1.7212
S -1.0514 -2.5620 -0.8296
C -1.3396 2.1197 0.9226
O -2.5150 1.8748 0.9496
O -0.8100 3.3057 1.2417
H 0.5942 0.6112 2.4828
H 0.1558 1.4866 -0.4408
H -1.8774 -0.1191 0.3238
H 1.7208 -0.2440 -0.7689
H 2.2822 -2.3930 -2.1706
H 0.2671 -4.0746 -2.2218
H -1.5427 3.8909 1.4733